# Geometry (calculated, gas phase, Å, at the energy minimum)

24
C10H12O2
C -0.4044 -1.3284 -1.8024
H 2.4406 -0.3436 0.9684
H -1.3609 3.1628 0.6976
C -1.7144 2.1283 0.6687
C -0.0754 0.5400 1.2621
C 0.3327 -0.5180 -1.0020
C 0.4532 -2.4077 -2.1993
H 0.2083 -3.2384 -2.8364
C -1.0440 1.3202 1.7457
H 2.5891 -2.6929 -1.6146
C 1.6481 -2.1754 -1.6127
C -1.2605 1.4149 -0.6146
H 0.9056 1.4111 -0.4200
C 0.0640 0.7320 -0.2415
H -1.9924 0.6461 -0.8642
H -2.7995 2.1594 0.7649
H -1.2907 1.4029 2.7956
H -1.1615 2.0782 -1.4714
O 1.6005 -1.0255 -0.8793
O 2.2005 -0.0471 1.8502
H -1.4315 -1.1814 -2.0830
C 0.8276 -0.3652 2.0352
H 0.6410 -1.4067 1.7536
H 0.6241 -0.2656 3.0994
SMILES: OCC1=CCC[C@@H]1c1ccco1

17
C6H10O
H 1.9736 0.8171 0.3787
O 0.7549 -1.9019 0.4536
C -0.4652 0.1338 -1.2842
H 0.1856 0.4154 1.9097
C 0.6252 0.9036 -1.2932
C -0.1422 0.8501 0.9673
H 1.2153 2.3851 0.1692
H -1.1845 -2.2918 -0.1708
H 1.1626 1.2015 -2.1831
H -2.0137 -0.0213 0.2197
H -0.7790 1.7042 1.1932
C -0.6326 -1.6145 0.4897
H -0.9343 -0.2874 -2.1635
C 1.0423 1.3112 0.0945
H -0.9505 -1.8093 1.5130
H 1.0778 -1.6303 -0.4102
C -0.9354 -0.1654 0.1165
SMILES: OC[C@@H]1C=CCC1